Calculated conformers (isolated molecules, atoms numbered as in the SMILES, hydrogens last, machine-learned potential, ±0.4 kJ/mol)

**CCO[C@@](C)(C[C@@H]1C[C@]1(NC)[Si](C)(C)C)C(=O)Oc1ccccc1**

| conformer | shape | relative energy (kJ/mol) |
| --- | --- | --- |
| 1 | C1-C2-O3-C4 170°; C2-O3-C4-C5 63°; O3-C4-C6-C7 176°; C4-C6-C7-C8 -83°; C8-C9-N10-C11 149° | 0.00 |
| 2 | C1-C2-O3-C4 166°; C2-O3-C4-C5 59°; O3-C4-C6-C7 -53°; C4-C6-C7-C8 179°; C8-C9-N10-C11 151° | 0.15 |
| 3 | C1-C2-O3-C4 -166°; C2-O3-C4-C5 -175°; O3-C4-C6-C7 -57°; C4-C6-C7-C8 -93°; C8-C9-N10-C11 149° | 1.22 |
| 4 | C1-C2-O3-C4 171°; C2-O3-C4-C5 63°; O3-C4-C6-C7 177°; C4-C6-C7-C8 -79°; C8-C9-N10-C11 -71° | 3.10 |
| 5 | C1-C2-O3-C4 166°; C2-O3-C4-C5 54°; O3-C4-C6-C7 -62°; C4-C6-C7-C8 -90°; C8-C9-N10-C11 141° | 7.06 |

**CN(Cc1ccc(N)cc1)C(=O)CC(=O)O**

| conformer | shape | relative energy (kJ/mol) |
| --- | --- | --- |
| 1 | C1-N2-C3-C4 -74°; N2-C3-C4-C5 109°; C6-C7-N8-H24 26°; C1-N2-C11-O12 173°; N2-C11-C13-C14 -171°; hydrogen bond O16-H···O12 1.63 Å | 0.00 |
| 2 | C1-N2-C3-C4 69°; N2-C3-C4-C5 73°; C6-C7-N8-H24 26°; C1-N2-C11-O12 -172°; N2-C11-C13-C14 178°; hydrogen bond O16-H···O12 1.63 Å | 0.26 |
| 3 | C1-N2-C3-C4 79°; N2-C3-C4-C5 30°; C6-C7-N8-H24 27°; C1-N2-C11-O12 4°; N2-C11-C13-C14 164°; hydrogen bond O16-H···O12 1.64 Å | 1.63 |
| 4 | C1-N2-C3-C4 -85°; N2-C3-C4-C5 -10°; C6-C7-N8-H24 -26°; C1-N2-C11-O12 -5°; N2-C11-C13-C14 -167°; hydrogen bond O16-H···O12 1.64 Å | 1.73 |
| 5 | C1-N2-C3-C4 75°; N2-C3-C4-C5 -125°; C6-C7-N8-H24 158°; C1-N2-C11-O12 4°; N2-C11-C13-C14 143°; hydrogen bond O16-H···O12 1.67 Å | 3.64 |

**C=Cc1cc(N)ccn1**

| conformer | shape | relative energy (kJ/mol) |
| --- | --- | --- |
| 1 | C1-C2-C3-C4 -179°; C4-C5-N6-H14 24° | 0.00 |
| 2 | C1-C2-C3-C4 -1°; C4-C5-N6-H14 159° | 3.28 |